Conformers (computed, isolated molecules, atoms numbered as in the SMILES, hydrogens last, machine-learned potential, ±0.1 kcal/mol)

O=C(Br)C(=O)c1ccco1

conformer	shape	relative energy (kcal/mol)
1	O1-C2-C4-O5 -180°; C2-C4-C6-C7 1°	0.00
2	O1-C2-C4-O5 -89°; C2-C4-C6-C7 180°	1.08

13
O=C(Br)C(=O)c1ccco1 conformer 1, 0.00 kcal/mol
O -0.5210 -1.7173 1.9864
C -1.2409 -0.7759 1.9666
Br -2.6486 -0.5314 3.2566
C -1.1737 0.3804 0.9379
O -1.9494 1.3007 1.0082
C -0.1368 0.2676 -0.0767
C 0.8335 -0.6552 -0.3650
C 1.5250 -0.1590 -1.5020
C 0.9257 1.0212 -1.8161
O -0.0822 1.2979 -0.9668
H 1.0168 -1.5648 0.1748
H 2.3523 -0.6131 -2.0161
H 1.0994 1.7487 -2.5877

13
O=C(Br)C(=O)c1ccco1 conformer 2, 1.08 kcal/mol
O 3.1958 -0.1137 -0.3795
C 2.2359 -0.0733 -1.0641
Br 2.0998 1.0466 -2.6498
C 0.9667 -0.9135 -0.8859
O 0.8947 -1.9954 -1.4184
C -0.0697 -0.3274 -0.0571
C -1.3067 -0.7673 0.3134
C -1.8537 0.2561 1.1337
C -0.9096 1.2351 1.1973
O 0.1834 0.9000 0.4800
H -1.7498 -1.7032 0.0243
H -2.8148 0.2679 1.6146
H -0.8720 2.1883 1.6914

CC(=O)N[C@H]1C[C@@H](C)[C@](N)(Cl)CCN1

conformer	shape	relative energy (kcal/mol)
1	C1-C2-N4-C5 -180°; C2-N4-C5-C6 172°; C7-C9-N10-H26 -57°	0.00
2	C1-C2-N4-C5 177°; C2-N4-C5-C6 174°; C7-C9-N10-H26 -58°	0.04
3	C1-C2-N4-C5 173°; C2-N4-C5-C6 167°; C7-C9-N10-H26 -180°	1.82
4	C1-C2-N4-C5 -178°; C2-N4-C5-C6 85°; C7-C9-N10-H26 -56°	2.53
5	C1-C2-N4-C5 -171°; C2-N4-C5-C6 -74°; C7-C9-N10-H26 -57°	3.63